**Reaction enthalpies from bond strengths, computed (gas phase, 298.15 K, bond dissociation enthalpies in kcal/mol, ±0.6 kcal/mol)**

O=C(O)N1CCOC(Cc2ccccc2)C1 + ClCl (chlorine) -> ClN1CCOC(Cc2ccccc2)C1 + O=C(O)Cl; broken N-C in O=C(O)N1CCOC(Cc2ccccc2)C1 97.0, Cl-Cl in ClCl (chlorine) 57.8; formed N-Cl in ClN1CCOC(Cc2ccccc2)C1 58.7, C-Cl in O=C(O)Cl 84.1; ΔH 154.8 - 142.8 = 12.0 kcal/mol

O=CC1CN(C(F)(F)F)CCO1 + N (ammonia) -> NN1CCOC(C=O)C1 + FC(F)F (fluoroform); broken N-C in O=CC1CN(C(F)(F)F)CCO1 96.4, N-H in N (ammonia) 107.2; formed N-N in NN1CCOC(C=O)C1 64.4, C-H in FC(F)F (fluoroform) 106.6; ΔH 203.6 - 171.0 = 32.6 kcal/mol